## Computed enthalpies of isomers (isolated molecules, 298.15 K, ±0.9 kJ/mol)

### C3H6F3NSi

| isomer | ΔH relative to the lowest isomer listed (kJ/mol) |
| --- | --- |
| FC(F)(F)C/N=C\[SiH3] | 13 |
| FC(F)(F)C/N=C/[SiH3] | 0 |

### C7H12NO3P

| isomer | ΔH relative to the lowest isomer listed (kJ/mol) |
| --- | --- |
| C=CO[C@@H](/C=C/P(C)C)[N+](=O)[O-] | 1 |
| C=CO[C@@H](/C=C\P(C)C)[N+](=O)[O-] | 0 |

### C5H9NO3

| isomer | ΔH relative to the lowest isomer listed (kJ/mol) |
| --- | --- |
| C/N=C(\CO)CC(=O)O | 3 |
| C/N=C(/CO)CC(=O)O | 0 |

### C10H13F3O

| isomer | ΔH relative to the lowest isomer listed (kJ/mol) |
| --- | --- |
| FC(F)(F)O[C@@H]1C[C@@H]1/C=C\C1CCC1 | 7 |
| FC(F)(F)O[C@@H]1C[C@H]1/C=C\C1CCC1 | 3 |
| FC(F)(F)O[C@@H]1C[C@@H]1/C=C/C1CCC1 | 2 |
| FC(F)(F)O[C@@H]1C[C@H]1/C=C/C1CCC1 | 0 |

### C12H13BO3

| isomer | ΔH relative to the lowest isomer listed (kJ/mol) |
| --- | --- |
| OB(O)/C=C/C=C\C=C\Oc1ccccc1 | 7 |
| OB(O)/C=C/C=C\C=C/Oc1ccccc1 | 6 |
| OB(O)/C=C/C=C/C=C/Oc1ccccc1 | 1 |
| OB(O)/C=C/C=C/C=C\Oc1ccccc1 | 0 |

### C10H19NO

| isomer | ΔH relative to the lowest isomer listed (kJ/mol) |
| --- | --- |
| CCO[C@@H]1CC[C@H]2NCC[C@H]2C1 | 4 |
| CCO[C@@H]1CC[C@@H]2NCC[C@H]2C1 | 3 |
| CCO[C@@H]1CC[C@H]2NCC[C@@H]2C1 | 3 |
| CCO[C@@H]1CC[C@@H]2NCC[C@@H]2C1 | 0 |

### C4H9NOS

| isomer | ΔH relative to the lowest isomer listed (kJ/mol) |
| --- | --- |
| C=C[C@@H](N)[S@@](C)=O | 2 |
| C=C[C@@H](N)[S@](C)=O | 0 |

### C10H11NO2

| isomer | ΔH relative to the lowest isomer listed (kJ/mol) |
| --- | --- |
| CO[C@@H](C=O)/C=C\c1ccncc1 | 5 |
| CO[C@@H](C=O)/C=C/c1ccncc1 | 0 |